Conformers, computed (isolated molecules, atoms numbered as in the SMILES, hydrogens last, from a machine-learned potential, ±0.004 eV)

O/N=C/Sc1cncnc1S:

| conformer | shape | energy above the lowest (eV) |
| --- | --- | --- |
| 1 | H12-O1-N2-C3 180°; N2-C3-S4-C5 3°; C3-S4-C5-C6 -101°; N9-C10-S11-H16 0° | 0.000 |
| 2 | H12-O1-N2-C3 179°; N2-C3-S4-C5 173°; C3-S4-C5-C6 -107°; N9-C10-S11-H16 1° | 0.050 |
| 3 | H12-O1-N2-C3 -178°; N2-C3-S4-C5 -140°; C3-S4-C5-C6 -110°; N9-C10-S11-H16 -176° | 0.054 |

O/N=C\Sc1cncnc1S:

| conformer | shape | energy above the lowest (eV) |
| --- | --- | --- |
| 1 | H12-O1-N2-C3 -180°; N2-C3-S4-C5 -179°; C3-S4-C5-C6 -107°; N9-C10-S11-H16 1° | 0.000 |
| 2 | H12-O1-N2-C3 -180°; N2-C3-S4-C5 -177°; C3-S4-C5-C6 -108°; N9-C10-S11-H16 -175° | 0.024 |
| 3 | H12-O1-N2-C3 -180°; N2-C3-S4-C5 -31°; C3-S4-C5-C6 121°; N9-C10-S11-H16 1° | 0.125 |

CC[C@](C)(OC(=O)c1ccon1)Oc1nnns1:

| conformer | shape | energy above the lowest (eV) |
| --- | --- | --- |
| 1 | C1-C2-C3-C4 -176°; C2-C3-O5-C6 -177°; C3-O5-C6-O7 -2°; O5-C6-C8-C9 -179°; C2-C3-O13-C14 -67° | 0.000 |
| 2 | C1-C2-C3-C4 176°; C2-C3-O5-C6 67°; C3-O5-C6-O7 0°; O5-C6-C8-C9 -173°; C2-C3-O13-C14 173° | 0.022 |
| 3 | C1-C2-C3-C4 73°; C2-C3-O5-C6 -56°; C3-O5-C6-O7 0°; O5-C6-C8-C9 176°; C2-C3-O13-C14 -59° | 0.030 |
| 4 | C1-C2-C3-C4 -64°; C2-C3-O5-C6 -170°; C3-O5-C6-O7 3°; O5-C6-C8-C9 -174°; C2-C3-O13-C14 66° | 0.033 |
| 5 | C1-C2-C3-C4 -57°; C2-C3-O5-C6 74°; C3-O5-C6-O7 -2°; O5-C6-C8-C9 -176°; C2-C3-O13-C14 175° | 0.041 |